# Calculated vibrations (gas phase, harmonic)

## O=C(Nc1cc2nonc2cn1)N[C@]12CCCCC[C@@H]1OCCC2, C16H21N5O3

Harmonic vibrations (cm^-1): 18, 24, 56, 61, 97, 102, 128, 136, 154, 167, 232, 234, 237, 250, 279, 315, 333, 334, 346, 378, 385, 412, 424, 444, 446, 460, 482, 508, 545, 554, 567, 578, 626, 629, 636, 685, 750, 759, 775, 787, 794, 800, 829, 852, 870, 875, 883, 888, 896, 905, 928, 940, 940, 954, 964, 975, 1003, 1022, 1037, 1043, 1066, 1075, 1096, 1109, 1131, 1136, 1140, 1184, 1186, 1220, 1230, 1237, 1240, 1248, 1267, 1277, 1288, 1304, 1318, 1323, 1349, 1349, 1352, 1364, 1372, 1382, 1386, 1395, 1400, 1410, 1413, 1418, 1455, 1482, 1487, 1489, 1494, 1498, 1499, 1504, 1511, 1513, 1534, 1558, 1563, 1585, 1675, 1761, 2975, 2991, 3021, 3026, 3030, 3033, 3036, 3039, 3040, 3072, 3076, 3084, 3088, 3089, 3096, 3107, 3110, 3189, 3269, 3577, 3628
Zero-point energy: 984.5 kJ/mol
Entropy at 298.15 K (vibrations below 60 cm^-1 counted as 60): 602.9 J/(mol K)
Rotational constants (GHz): 0.528, 0.109, 0.105

## C=C(C)C(=O)/C=C/C(O)O, C7H10O3

Harmonic vibrations (cm^-1): 26, 42, 99, 118, 133, 174, 253, 287, 330, 343, 370, 381, 456, 504, 548, 601, 618, 671, 782, 854, 896, 936, 950, 953, 1011, 1017, 1068, 1071, 1109, 1151, 1218, 1279, 1299, 1320, 1385, 1418, 1421, 1454, 1468, 1480, 1499, 1678, 1687, 1725, 3050, 3051, 3120, 3140, 3159, 3185, 3228, 3254, 3808, 3842
Zero-point energy: 424.2 kJ/mol
Entropy at 298.15 K (vibrations below 60 cm^-1 counted as 60): 436.4 J/(mol K)
Rotational constants (GHz): 3.068, 0.589, 0.517

## C=C(C)C(=O)/C=C\C(O)O, C7H10O3

Harmonic vibrations (cm^-1): 42, 55, 113, 150, 172, 192, 281, 306, 314, 338, 405, 437, 464, 533, 576, 589, 645, 669, 747, 825, 868, 945, 958, 1007, 1015, 1029, 1065, 1073, 1110, 1117, 1205, 1292, 1316, 1343, 1409, 1414, 1419, 1451, 1481, 1485, 1499, 1662, 1680, 1705, 3004, 3051, 3120, 3143, 3158, 3180, 3204, 3249, 3736, 3836
Zero-point energy: 425.2 kJ/mol
Entropy at 298.15 K (vibrations below 60 cm^-1 counted as 60): 426.7 J/(mol K)
Rotational constants (GHz): 3.105, 0.686, 0.597

## N#CC1(N)CCC1, C5H8N2

Harmonic vibrations (cm^-1): 137, 168, 210, 284, 379, 387, 534, 556, 589, 705, 798, 865, 905, 946, 960, 974, 993, 1067, 1182, 1201, 1211, 1265, 1280, 1294, 1303, 1317, 1474, 1483, 1507, 1663, 2271, 3077, 3080, 3099, 3138, 3142, 3163, 3496, 3582
Zero-point energy: 333.1 kJ/mol
Entropy at 298.15 K (vibrations below 60 cm^-1 counted as 60): 338.7 J/(mol K)
Rotational constants (GHz): 4.711, 2.115, 1.907

## C=C[C@H]1CCN(C(=O)OC)C(=O)C1, C9H13NO3

Harmonic vibrations (cm^-1): 43, 57, 80, 112, 120, 155, 168, 210, 267, 299, 324, 338, 373, 432, 454, 488, 560, 590, 625, 661, 751, 784, 810, 846, 907, 933, 954, 963, 990, 1025, 1029, 1072, 1083, 1109, 1143, 1171, 1186, 1202, 1229, 1245, 1261, 1306, 1324, 1338, 1351, 1361, 1389, 1394, 1437, 1461, 1477, 1482, 1495, 1497, 1509, 1524, 1692, 1777, 1780, 3029, 3043, 3049, 3056, 3068, 3094, 3128, 3136, 3136, 3150, 3153, 3184, 3240
Zero-point energy: 568.9 kJ/mol
Entropy at 298.15 K (vibrations below 60 cm^-1 counted as 60): 468.0 J/(mol K)
Rotational constants (GHz): 1.567, 0.539, 0.482